**Tautomeric equilibria, computed (gas phase, 298.15 K, ±0.02 eV)**

{"tautomer_a": "C=C(O)Oc1cc(CN)ccc1N(C)C", "tautomer_b": "CC(=O)Oc1cc(CN)ccc1N(C)C", "delta_h_a_to_b_ev": -0.954, "delta_g_a_to_b_ev": -1.014, "b_at_equilibrium": ">99"}
{"tautomer_a": "C=C(O)CC=CC(C)(C)C", "tautomer_b": "CC(=O)CC=CC(C)(C)C", "delta_h_a_to_b_ev": -0.486, "delta_g_a_to_b_ev": -0.517, "b_at_equilibrium": ">99"}
{"tautomer_a": "CC(=O)C=CCC(C)(C)C", "tautomer_b": "CC(=O)CC=CC(C)(C)C", "delta_h_a_to_b_ev": 0.105, "delta_g_a_to_b_ev": 0.096, "b_at_equilibrium": 2}
{"tautomer_a": "C=C(O)C=CCC(C)(C)C", "tautomer_b": "CC(=O)CC=CC(C)(C)C", "delta_h_a_to_b_ev": -0.349, "delta_g_a_to_b_ev": -0.380, "b_at_equilibrium": ">99"}
{"tautomer_a": "CC(O)=CC=CC(C)(C)C", "tautomer_b": "CC(=O)CC=CC(C)(C)C", "delta_h_a_to_b_ev": -0.248, "delta_g_a_to_b_ev": -0.265, "b_at_equilibrium": ">99"}
{"tautomer_a": "C=CCN=C(O)NCC=C", "tautomer_b": "C=CCNC(=O)NCC=C", "delta_h_a_to_b_ev": -0.691, "delta_g_a_to_b_ev": -0.716, "b_at_equilibrium": ">99"}
{"tautomer_a": "[N-]=[N+]=CC=CC(=N)O", "tautomer_b": "[N-]=[N+]=CC=CC(N)=O", "delta_h_a_to_b_ev": -0.533, "delta_g_a_to_b_ev": -0.560, "b_at_equilibrium": ">99"}
{"tautomer_a": "C=C(O)N=c1cc(C(=N)O)[nH]o1", "tautomer_b": "CC(=O)Nc1cc(C(N)=O)no1", "delta_h_a_to_b_ev": -2.321, "delta_g_a_to_b_ev": -2.381, "b_at_equilibrium": ">99"}
{"tautomer_a": "C=C(O)N=C1CC(C(N)=O)=NO1", "tautomer_b": "CC(=O)Nc1cc(C(N)=O)no1", "delta_h_a_to_b_ev": -1.392, "delta_g_a_to_b_ev": -1.434, "b_at_equilibrium": ">99"}
{"tautomer_a": "CC(=O)N=c1cc(C(=N)O)[nH]o1", "tautomer_b": "CC(=O)Nc1cc(C(N)=O)no1", "delta_h_a_to_b_ev": -1.542, "delta_g_a_to_b_ev": -1.584, "b_at_equilibrium": ">99"}
{"tautomer_a": "C=C(O)N=c1cc(C(N)=O)[nH]o1", "tautomer_b": "CC(=O)Nc1cc(C(N)=O)no1", "delta_h_a_to_b_ev": -1.764, "delta_g_a_to_b_ev": -1.808, "b_at_equilibrium": ">99"}
{"tautomer_a": "CS(=O)(=O)C=C(O)N=C1C=CCC(=S)C1", "tautomer_b": "CS(=O)(=O)CC(=O)Nc1cccc(S)c1", "delta_h_a_to_b_ev": -1.908, "delta_g_a_to_b_ev": -1.926, "b_at_equilibrium": ">99"}
{"tautomer_a": "CS(=O)(=O)CC(O)=Nc1cccc(S)c1", "tautomer_b": "CS(=O)(=O)CC(=O)Nc1cccc(S)c1", "delta_h_a_to_b_ev": -0.561, "delta_g_a_to_b_ev": -0.563, "b_at_equilibrium": ">99"}
{"tautomer_a": "CS(=O)(=O)C=C(O)N=C1C=CCC(S)=C1", "tautomer_b": "CS(=O)(=O)CC(=O)Nc1cccc(S)c1", "delta_h_a_to_b_ev": -1.620, "delta_g_a_to_b_ev": -1.631, "b_at_equilibrium": ">99"}
{"tautomer_a": "CS(=O)(=O)CC(=O)N=C1C=CC=C(S)C1", "tautomer_b": "CS(=O)(=O)CC(=O)Nc1cccc(S)c1", "delta_h_a_to_b_ev": -1.289, "delta_g_a_to_b_ev": -1.278, "b_at_equilibrium": ">99"}